Relaxed molecules, computed positions (Å). Atoms in the order of the SMILES, hydrogens last

N[C@](O)(C[N+](=O)[O-])c1ccc([N+](=O)[O-])cc1

atom x y z
N1 0.763 -1.437 -1.783
C2 0.545 -0.070 -1.370
O3 -0.137 0.729 -2.317
C4 1.898 0.559 -1.017
N5 2.890 0.490 -2.138
O6 4.064 0.439 -1.839
O7 2.461 0.515 -3.291
C8 -0.282 -0.057 -0.095
C9 -0.019 -0.993 0.907
C10 -0.740 -0.979 2.091
C11 -1.724 -0.016 2.252
N12 -2.492 0.007 3.505
O13 -3.357 0.862 3.622
O14 -2.218 -0.829 4.352
C15 -2.009 0.923 1.276
C16 -1.275 0.901 0.095
H17 -0.130 -1.895 -1.906
H18 1.242 -1.460 -2.674
H19 0.453 0.807 -3.076
H20 2.371 0.052 -0.182
H21 1.776 1.616 -0.797
H22 0.744 -1.741 0.747
H23 -0.556 -1.693 2.877
H24 -2.787 1.652 1.444
H25 -1.481 1.617 -0.684

Bonds of each atom but hydrogen, with their lengths:
N1: C2 1.445, H17 1.011, H18 1.012
C2: N1 1.445, O3 1.414, C4 1.533, C8 1.520
O3: C2 1.414, H19 0.965
C4: C2 1.533, N5 1.498, H20 1.085, H21 1.087
N5: C4 1.498, O6 1.213, O7 1.230
O6: N5 1.213
O7: N5 1.230
C8: C2 1.520, C9 1.396, C16 1.393
C9: C8 1.396, C10 1.386, H22 1.080
C10: C9 1.386, C11 1.386, H23 1.078
C11: C10 1.386, N12 1.470, C15 1.384
N12: C11 1.470, O13 1.222, O14 1.221
O13: N12 1.222
O14: N12 1.221
C15: C11 1.384, C16 1.391, H24 1.079
C16: C8 1.393, C15 1.391, H25 1.078

CO[C@H]1CC[C@@H]1C(N)=O

atom x y z
C1 -1.207 2.377 -0.226
O2 -1.128 0.985 -0.461
C3 -0.028 0.412 0.191
C4 -0.043 0.203 1.719
C5 0.614 -1.176 1.463
C6 0.083 -1.108 0.023
C7 0.933 -1.608 -1.115
N8 0.444 -1.271 -2.341
O9 1.959 -2.241 -0.961
H10 -1.328 2.589 0.839
H11 -0.309 2.887 -0.588
H12 -2.073 2.747 -0.765
H13 0.901 0.906 -0.122
H14 0.485 0.920 2.343
H15 -1.070 0.094 2.066
H16 1.700 -1.126 1.470
H17 0.288 -2.011 2.074
H18 -0.926 -1.518 -0.050
H19 -0.309 -0.609 -2.415
H20 1.017 -1.452 -3.145

Bonds of each atom but hydrogen, with their lengths:
C1: O2 1.414, H10 1.093, H11 1.094, H12 1.085
O2: C1 1.414, C3 1.401
C3: O2 1.401, C4 1.542, C6 1.533, H13 1.098
C4: C3 1.542, C5 1.549, H14 1.087, H15 1.090
C5: C4 1.549, C6 1.536, H16 1.087, H17 1.085
C6: C3 1.533, C5 1.536, C7 1.506, H18 1.092
C7: C6 1.506, N8 1.362, O9 1.215
N8: C7 1.362, H19 1.005, H20 1.004
O9: C7 1.215

C=C(/C=C/OC(F)(F)F)c1ccc(F)cc1

atom x y z
C1 -1.372 -2.498 -0.914
C2 -0.953 -1.323 -0.423
C3 -1.878 -0.426 0.258
C4 -1.515 0.754 0.757
O5 -2.470 1.537 1.385
C6 -2.034 2.718 1.863
F7 -1.066 2.569 2.769
F8 -3.055 3.327 2.430
F9 -1.548 3.502 0.900
C10 0.468 -0.898 -0.563
C11 1.401 -1.211 0.425
C12 2.729 -0.816 0.303
C13 3.101 -0.097 -0.819
F14 4.380 0.290 -0.944
C15 2.203 0.237 -1.815
C16 0.880 -0.167 -1.677
H17 -2.404 -2.806 -0.814
H18 -0.691 -3.166 -1.421
H19 -2.910 -0.739 0.358
H20 -0.517 1.162 0.710
H21 1.087 -1.773 1.293
H22 3.464 -1.055 1.056
H23 2.540 0.799 -2.674
H24 0.161 0.084 -2.444

Bonds of each atom but hydrogen, with their lengths:
C1: C2 1.341, H17 1.082, H18 1.080
C2: C1 1.341, C3 1.457, C10 1.490
C3: C2 1.457, C4 1.332, H19 1.083
C4: C3 1.332, O5 1.385, H20 1.079
O5: C4 1.385, C6 1.347
C6: O5 1.347, F7 1.334, F8 1.317, F9 1.333
F7: C6 1.334
F8: C6 1.317
F9: C6 1.333
C10: C2 1.490, C11 1.394, C16 1.395
C11: C10 1.394, C12 1.391, H21 1.081
C12: C11 1.391, C13 1.384, H22 1.079
C13: C12 1.384, F14 1.342, C15 1.382
F14: C13 1.342
C15: C13 1.382, C16 1.390, H23 1.080
C16: C10 1.395, C15 1.390, H24 1.081

CO/C(CC=O)=N/CC1CCC1

atom x y z
C1 -2.937 1.517 -1.325
O2 -2.147 2.140 -0.313
C3 -1.346 1.309 0.391
C4 -0.516 2.108 1.366
C5 0.798 2.488 0.730
O6 1.875 2.223 1.206
N7 -1.344 0.065 0.171
C8 -0.428 -0.810 0.881
C9 0.354 -1.640 -0.112
C10 1.465 -2.570 0.424
C11 2.303 -2.205 -0.821
C12 1.426 -0.943 -0.980
H13 -3.494 2.321 -1.792
H14 -3.609 0.784 -0.884
H15 -2.300 1.012 -2.049
H16 -1.064 3.024 1.590
H17 -0.322 1.562 2.284
H18 0.720 3.029 -0.229
H19 0.281 -0.276 1.522
H20 -1.019 -1.473 1.517
H21 -0.337 -2.198 -0.746
H22 1.220 -3.616 0.596
H23 1.910 -2.153 1.330
H24 2.129 -2.911 -1.631
H25 3.374 -2.068 -0.692
H26 1.862 -0.097 -0.446
H27 1.147 -0.630 -1.984

Bonds of each atom but hydrogen, with their lengths:
C1: O2 1.427, H13 1.084, H14 1.088, H15 1.089
O2: C1 1.427, C3 1.352
C3: O2 1.352, C4 1.509, N7 1.263
C4: C3 1.509, C5 1.508, H16 1.091, H17 1.086
C5: C4 1.508, O6 1.207, H18 1.104
O6: C5 1.207
N7: C3 1.263, C8 1.452
C8: N7 1.452, C9 1.512, H19 1.095, H20 1.092
C9: C8 1.512, C10 1.545, C12 1.545, H21 1.091
C10: C9 1.545, C11 1.545, H22 1.088, H23 1.092
C11: C10 1.545, C12 1.545, H24 1.088, H25 1.087
C12: C9 1.545, C11 1.545, H26 1.091, H27 1.088